## Calculated tautomers (gas phase, 298.15 K, from a machine-learned potential, ±0.018 eV)

tautomer A: tautomer B | ΔH (A to B) (eV) | ΔG (A to B) (eV) | B at equilibrium (%)
- COCC(=O)N(C)CO: COC=C(O)N(C)CO | 0.959 | 0.956 | <1